**Computed reaction thermochemistry (isolated molecules, 298.15 K, from a machine-learned potential, ±0.03 eV)**

reaction: ΔH (eV) | Gibbs energy of reaction (eV) | log10 K
NC=C=CCC(N)=O + hydrogen, [H][H] = NCC=CCC(N)=O: -1.728 | -1.292 | 21.8
NC=C=CCC(N)=O + bromine, BrBr = NC(=O)CC=C(Br)C(N)Br: -1.893 | -1.357 | 22.9
NC=C=CCC(N)=O + methane, C = acetamide, CC(N)=O + CC=C=CN: 0.096 | -0.047 | 0.8
NC=C=CCC(N)=O + methane, C = C=C=CN + CCC(N)=O: 0.174 | 0.064 | -1.1
Nc1ccsn1 + chlorine, ClCl = Nc1nscc1Cl + hydrogen chloride, Cl: -1.206 | -1.186 | 20.0
Nc1ccsn1 + chlorine, ClCl = Nc1cc(Cl)sn1 + hydrogen chloride, Cl: -1.102 | -1.087 | 18.4
Nc1ccsn1 + nitric acid, O[N+](=O)[O-] = Nc1cc([N+](=O)[O-])sn1 + water, O: -1.030 | -0.980 | 16.6
Nc1ccsn1 + nitric acid, O[N+](=O)[O-] = Nc1nscc1[N+](=O)[O-] + water, O: -1.283 | -1.217 | 20.6
C#Cc1cnc(S)nc1 + hydrogen, [H][H] = C=Cc1cnc(S)nc1: -1.790 | -1.413 | 23.9
C#Cc1cnc(S)nc1 + nitric acid, O[N+](=O)[O-] = C#Cc1cnc(S)nc1[N+](=O)[O-] + water, O: -0.982 | -0.938 | 15.9
C#Cc1cnc(S)nc1 + methane, C = acetylene, C#C + Cc1cnc(S)nc1: 0.309 | 0.279 | -4.7
C#Cc1cnc(S)nc1 + chlorine, ClCl = C#Cc1cnc(S)nc1Cl + hydrogen chloride, Cl: -1.286 | -1.261 | 21.3
CC(=O)CCCCC=O + chlorine, ClCl = CC(=O)CCC(Cl)CC=O + hydrogen chloride, Cl: -1.368 | -1.289 | 21.8
CC(=O)CCCCC=O + hydrogen, [H][H] = CC(O)CCCCC=O: -0.556 | -0.157 | 2.6
CC(=O)CCCCC=O + methylamine, CN = CN=C(C)CCCCC=O + water, O: -0.008 | 0.084 | -1.4
CC(=O)CCCCC=O + hydrogen, [H][H] = CC(=O)CCCCCO: -0.763 | -0.325 | 5.5